# Reaction enthalpies from bond strengths (calculated, gas phase, 298.15 K, bond dissociation enthalpies in kJ/mol, ±2 kJ/mol)

CC(=O)CC(=O)C(=O)CCCl + Cl (hydrogen chloride) -> O=C(CCl)C(=O)CCCl + CC=O (acetaldehyde); broken C-C in CC(=O)CC(=O)C(=O)CCCl 319.3, Cl-H in Cl (hydrogen chloride) 431.1; formed C-Cl in O=C(CCl)C(=O)CCCl 305.6, C-H in CC=O (acetaldehyde) 372.9; ΔH 750.4 - 678.5 = 71.9 kJ/mol

COc1cncnc1 + Cl (hydrogen chloride) -> CCl (chloromethane) + Oc1cncnc1; broken C-O in COc1cncnc1 281.6, Cl-H in Cl (hydrogen chloride) 431.1; formed C-Cl in CCl (chloromethane) 349.7, O-H in Oc1cncnc1 374.8; ΔH 712.7 - 724.5 = -11.8 kJ/mol